**Electron affinities of radicals (calculated, isolated molecules, 298.15 K, ±0.5 kcal/mol)**

radical	anion	electron affinity (kcal/mol)
C=COC(=O)[CH]C	C=COC(=O)[CH-]C	43.4
[C]#CCC1CCC=C1F	[C-]#CCC1CCC=C1F	70.1